**Conformers (computed, isolated molecules, atoms numbered as in the SMILES, hydrogens last, ±0.1 kcal/mol)**

O=C(NC(=O)[C@@H]1CCCCC[C@H]1/C=N/O)Nc1cnco1

conformer: shape, relative energy (kcal/mol)
1: O1-C2-N3-C4 177°; C2-N3-C4-O5 3°; N3-C4-C6-C7 -155°; C11-C12-C13-N14 136°; C13-N14-O15-H36 -176°; hydrogen bond N3-H···N14 2.11 Å; hydrogen bond N16-H···O5 1.86 Å, 0.00
2: O1-C2-N3-C4 180°; C2-N3-C4-O5 0°; N3-C4-C6-C7 177°; C11-C12-C13-N14 -146°; C13-N14-O15-H36 -179°; hydrogen bond N3-H···N14 1.99 Å; hydrogen bond N16-H···O5 1.84 Å, 0.14
3: O1-C2-N3-C4 -176°; C2-N3-C4-O5 -7°; N3-C4-C6-C7 82°; C11-C12-C13-N14 102°; C13-N14-O15-H36 -178°; hydrogen bond N16-H···O5 1.84 Å, 1.01
4: O1-C2-N3-C4 -176°; C2-N3-C4-O5 -7°; N3-C4-C6-C7 74°; C11-C12-C13-N14 109°; C13-N14-O15-H36 -178°; hydrogen bond N16-H···O5 1.84 Å, 1.36
5: O1-C2-N3-C4 179°; C2-N3-C4-O5 3°; N3-C4-C6-C7 -132°; C11-C12-C13-N14 -123°; C13-N14-O15-H36 178°; hydrogen bond N16-H···O5 1.86 Å, 2.36

O=C(NC(=O)[C@@H]1CCCCC[C@H]1/C=N\O)Nc1cnco1

1: O1-C2-N3-C4 174°; C2-N3-C4-O5 5°; N3-C4-C6-C7 -130°; C11-C12-C13-N14 66°; C13-N14-O15-H36 -176°; hydrogen bond N16-H···O5 1.85 Å, 0.00
2: O1-C2-N3-C4 170°; C2-N3-C4-O5 8°; N3-C4-C6-C7 -131°; C11-C12-C13-N14 61°; C13-N14-O15-H36 -180°; hydrogen bond N3-H···O15 2.29 Å; hydrogen bond N16-H···O5 1.85 Å, 0.63
3: O1-C2-N3-C4 175°; C2-N3-C4-O5 3°; N3-C4-C6-C7 -134°; C11-C12-C13-N14 74°; C13-N14-O15-H36 -177°; hydrogen bond N3-H···O15 2.27 Å; hydrogen bond N16-H···O5 1.86 Å, 1.98
4: O1-C2-N3-C4 174°; C2-N3-C4-O5 6°; N3-C4-C6-C7 -131°; C11-C12-C13-N14 65°; C13-N14-O15-H36 -177°; hydrogen bond N16-H···O5 1.87 Å, 2.24
5: O1-C2-N3-C4 -179°; C2-N3-C4-O5 -2°; N3-C4-C6-C7 77°; C11-C12-C13-N14 61°; C13-N14-O15-H36 177°; hydrogen bond N16-H···O5 1.85 Å, 3.19

O=C(NC(=O)[N+](=O)[O-])c1nnsn1

1: O1-C2-N3-C4 0°; C2-N3-C4-O5 0°; N3-C4-N6-O7 -180°; O1-C2-C9-N10 -180°, 0.00
2: O1-C2-N3-C4 161°; C2-N3-C4-O5 0°; N3-C4-N6-O7 -176°; O1-C2-C9-N10 -52°, 2.56
3: O1-C2-N3-C4 0°; C2-N3-C4-O5 177°; N3-C4-N6-O7 96°; O1-C2-C9-N10 -180°, 3.53